Calculated acidities of SC=Cc1ccccn1 (isolated molecules, 298.15 K, ±0.5 kcal/mol)

| ion formed | atom | deprotonation enthalpy (kcal/mol) |
| --- | --- | --- |
| [S-]C=Cc1ccccn1 | S | 336.3 |